Calculated conformers (isolated molecules, atoms numbered as in the SMILES, hydrogens last, ±0.4 kJ/mol):

O=C(N[C@@H]1CCC[C@@H]1B(O)O)c1nnnc2nnoc12

conformer: shape, ΔE (kJ/mol)
- 1: O1-C2-N3-C4 1°; C2-N3-C4-C5 -121°; C7-C8-B9-O10 68°; C8-B9-O10-H30 1°; C8-B9-O11-H31 -180°; hydrogen bond N3-H···O11 2.18 Å, 0.0
- 2: O1-C2-N3-C4 7°; C2-N3-C4-C5 40°; C7-C8-B9-O10 102°; C8-B9-O10-H30 -175°; C8-B9-O11-H31 -10°; hydrogen bond O11-H···O1 1.84 Å, 4.1
- 3: O1-C2-N3-C4 3°; C2-N3-C4-C5 -169°; C7-C8-B9-O10 -33°; C8-B9-O10-H30 -177°; C8-B9-O11-H31 173°, 7.4
- 4: O1-C2-N3-C4 3°; C2-N3-C4-C5 -75°; C7-C8-B9-O10 138°; C8-B9-O10-H30 178°; C8-B9-O11-H31 -177°; hydrogen bond N3-H···O11 2.20 Å, 9.8

COC(=O)CC(=O)Nc1cccc(CO)c1

- 1: C1-O2-C3-O4 -1°; O2-C3-C5-C6 145°; C3-C5-C6-O7 -156°; C5-C6-N8-C9 178°; C6-N8-C9-C10 -2°; hydrogen bond N8-H···O4 1.92 Å, 0.0
- 2: C1-O2-C3-O4 0°; O2-C3-C5-C6 147°; C3-C5-C6-O7 -156°; C5-C6-N8-C9 178°; C6-N8-C9-C10 -2°; hydrogen bond N8-H···O4 1.91 Å, 0.6
- 3: C1-O2-C3-O4 1°; O2-C3-C5-C6 -147°; C3-C5-C6-O7 155°; C5-C6-N8-C9 -179°; C6-N8-C9-C10 3°; hydrogen bond N8-H···O4 1.91 Å, 0.7
- 4: C1-O2-C3-O4 0°; O2-C3-C5-C6 175°; C3-C5-C6-O7 -177°; C5-C6-N8-C9 179°; C6-N8-C9-C10 -179°; hydrogen bond N8-H···O4 1.87 Å, 1.0
- 5: C1-O2-C3-O4 1°; O2-C3-C5-C6 -144°; C3-C5-C6-O7 155°; C5-C6-N8-C9 -179°; C6-N8-C9-C10 -176°; hydrogen bond N8-H···O4 1.92 Å, 3.2